## Proton affinity by substituent (computed, isolated molecules, 298.15 K, ±2 kJ/mol)

substituent: molecule; product; proton affinity (kJ/mol)
- hydroxymethyl: CC#CCC(=N)OCCO; CC#CCC(=N)[OH+]CCO; 809.4
- isopropenyl: C=C(C)COC(=N)CC#CC; C=C(C)C[OH+]C(=N)CC#CC; 787.3
- trifluoromethyl: CC#CCC(=N)OCC(F)(F)F; CC#CCC(=N)[OH+]CC(F)(F)F; 729.2
- phenyl: CC#CCC(=N)OCc1ccccc1; CC#CCC(=N)[OH+]Cc1ccccc1; 817.7
- propargyl: C#CCCOC(=N)CC#CC; C#CCC[OH+]C(=N)CC#CC; 785.3
- methyl: CC#CCC(=N)OCC; CC#CCC(=N)[OH+]CC; 777.3
- H: CC#CCC(=N)OC; CC#CCC(=N)[OH+]C; 785.2
- phenoxy: CC#CCC(=N)OCOc1ccccc1; CC#CCC(=N)[OH+]COc1ccccc1; 785.7
- 2-hydroxyethyl: CC#CCC(=N)OCCCO; CC#CCC(=N)[OH+]CCCO; 827.9